Tautomers, calculated (gas phase, 298.15 K, ±0.4 kcal/mol):

tautomer A          tautomer B          ΔH (A to B) (kcal/mol)  ΔG (A to B) (kcal/mol)
CCC(Cl)N=C(C)O      CCC(Cl)NC(C)=O      -11.8                   -12.7
C=C(O)NC(Cl)CC      CCC(Cl)NC(C)=O      -24.7                   -25.7
NC(O)=CCC(F)Cl      NC(=O)CCC(F)Cl      -22.5                   -22.9
N=C(O)CCC(F)Cl      NC(=O)CCC(F)Cl      -12.6                   -13.2
C=C(O)NCCOC=O       CC(=O)NCCOC=O       -24.9                   -25.3
CC(O)=NCCOC=O       CC(=O)NCCOC=O       -13.6                   -13.4
C=C(O)OCCOC=O       CC(=O)OCCOC=O       -27.7                   -26.9
COC(O)=CCOC=O       COC(=O)CCOC=O       -24.6                   -24.4
O=COCC=CO           O=CCCOC=O           -7.9                    -8.1
O=COCC=[N+]([O-])O  O=COCC[N+](=O)[O-]  -12.3                   -12.2
CC(O)=NCCS(C)=O     CC(=O)NCCS(C)=O     -13.0                   -13.7
C=C(O)NCCS(C)=O     CC(=O)NCCS(C)=O     -25.8                   -27.3